## Enthalpies of homolysis of C#CCC=Cc1cccc(C(=O)OC)c1, calculated (gas phase, 298.15 K, ±0.6 kcal/mol)

bond: radicals formed | enthalpy of homolysis (kcal/mol)
- C-H: C#C[CH]C=Cc1cccc(C(=O)OC)c1 + [H] | 75.4
- C-O: C#CCC=Cc1cccc(C([O])=O)c1 + [CH3] | 87.5
- C-C: C#C[CH2] + [CH]=Cc1cccc(C(=O)OC)c1 | 89.8
- C-H: C#CCC=Cc1cccc(C(=O)O[CH2])c1 + [H] | 99.2
- C-O: C#CCC=Cc1cccc([C]=O)c1 + C[O] | 100.6
- C-H: C#CCC=[C]c1cccc(C(=O)OC)c1 + [H] | 105.3
- C-C: [C]#C + [CH2]C=Cc1cccc(C(=O)OC)c1 | 105.8
- C-C: C#CCC=Cc1c[c]ccc1 + CO[C]=O | 107.8
- C-H: C#CC[C]=Cc1cccc(C(=O)OC)c1 + [H] | 109.5
- C-H: C#CCC=Cc1c[c]cc(C(=O)OC)c1 + [H] | 112.9
- C-H: C#CCC=Cc1[c]c(C(=O)OC)ccc1 + [H] | 112.9
- C-H: C#CCC=Cc1[c]ccc(C(=O)OC)c1 + [H] | 113.1
- C-H: C#CCC=Cc1cc[c]c(C(=O)OC)c1 + [H] | 114.0
- C-C: [CH]=CCC#C + COC(=O)c1c[c]ccc1 | 117.9
- C-H: [C]#CCC=Cc1cccc(C(=O)OC)c1 + [H] | 133.4